## Computed conformers (gas phase, atoms numbered as in the SMILES, hydrogens last, machine-learned potential, ±0.1 kcal/mol)

### C/N=C(/CO)CCOC

conformer: shape | ΔE (kcal/mol)
1: N2-C3-C4-O5 4°; C3-C4-O5-H15 -3°; N2-C3-C6-C7 -98°; C3-C6-C7-O8 64°; C6-C7-O8-C9 -178°; hydrogen bond O5-H···N2 1.96 Å | 0.00
2: N2-C3-C4-O5 -1°; C3-C4-O5-H15 2°; N2-C3-C6-C7 87°; C3-C6-C7-O8 66°; C6-C7-O8-C9 -178°; hydrogen bond O5-H···N2 1.97 Å | 0.27
3: N2-C3-C4-O5 5°; C3-C4-O5-H15 -5°; N2-C3-C6-C7 -89°; C3-C6-C7-O8 -180°; C6-C7-O8-C9 178°; hydrogen bond O5-H···N2 1.98 Å | 0.40
4: N2-C3-C4-O5 -6°; C3-C4-O5-H15 7°; N2-C3-C6-C7 98°; C3-C6-C7-O8 -62°; C6-C7-O8-C9 101°; hydrogen bond O5-H···N2 1.96 Å | 1.40
5: N2-C3-C4-O5 161°; C3-C4-O5-H15 70°; N2-C3-C6-C7 102°; C3-C6-C7-O8 66°; C6-C7-O8-C9 -177°; hydrogen bond O5-H···O8 1.99 Å | 2.60

### C[Si](C)(C)/N=C/C=C/c1ccc(Cl)cc1

1: C1-Si2-N5-C6 119°; N5-C6-C7-C8 179°; C7-C8-C9-C10 177° | 0.00
2: C1-Si2-N5-C6 120°; N5-C6-C7-C8 0°; C7-C8-C9-C10 178° | 2.18